Computed conformers of C1CNC[C@H]2CC[C@@H]2C1 (gas phase, atoms numbered as in the SMILES, hydrogens last, ±0.1 kcal/mol)

conformer: shape; energy above the lowest (kcal/mol)
1: differs in other angles; 0.00
2: differs in other angles; 0.88
3: differs in other angles; 5.15